Proton affinities of CCCC=NCS (computed, gas phase, 298.15 K, ±1.8 kJ/mol):

{"ion_formed": "CCCC=[NH+]CS", "atom": "N", "proton_affinity_kj_per_mol": 932}
{"ion_formed": "CCCC=NC[SH2+]", "atom": "S", "proton_affinity_kj_per_mol": 806}